# Calculated tautomers (gas phase, 298.15 K, from a machine-learned potential, ±0.02 eV)

tautomer A	tautomer B	ΔH (A to B) (eV)	ΔG (A to B) (eV)	B at equilibrium (%)
NCCC(=O)C=CCCc1ccccc1	NCCC(=O)CC=CCc1ccccc1	0.112	0.113	1
NCCC(=O)C=CCCc1ccccc1	NCC=C(O)CC=CCc1ccccc1	0.401	0.411	<1
NCCC(=O)C=CCCc1ccccc1	NCCC(O)=CC=CCc1ccccc1	0.327	0.354	<1
NCCC(=O)C=CCCc1ccccc1	NCC=C(O)C=CCCc1ccccc1	0.263	0.267	<1
NCCC(=O)C=CCF	NCC=C(O)C=CCF	0.218	0.245	<1
NCCC(=O)C=CCS	NCC=C(O)C=CCS	0.211	0.235	<1
NCCC(=O)C=CC[N+](=O)[O-]	NCCC(=O)C=CC=[N+]([O-])O	0.221	0.226	<1
NCCC(=O)C=CC[N+](=O)[O-]	NCC=C(O)C=CC[N+](=O)[O-]	0.162	0.174	<1
NCCC(=O)C=CC[N+](=O)[O-]	NCC=C(O)CC=C[N+](=O)[O-]	0.305	0.320	<1
NCCC(=O)C=CC[N+](=O)[O-]	NCCC(=O)CC=C[N+](=O)[O-]	0.043	0.029	24
NCCC=CC(=O)CC(=O)O	NCC=CCC(=O)CC(=O)O	0.059	0.105	2
NCCC=CC(=O)CC(=O)O	NCC=CCC(=O)C=C(O)O	0.307	0.334	<1
NCCC=CC(=O)CC(=O)O	NCC=CCC(O)=CC(=O)O	0.005	0.036	20
NCCC=CC(=O)CC(F)(F)F	NCC=CCC(=O)CC(F)(F)F	0.098	0.096	2
NCCC=CC(=O)CC(F)(F)F	NCC=CC=C(O)CC(F)(F)F	0.143	0.206	<1
NCCC=CC(=O)CC(F)(F)F	NCCC=CC(O)=CC(F)(F)F	0.333	0.331	<1
NCCC=CC(=O)CC(F)(F)F	NCC=CCC(O)=CC(F)(F)F	0.401	0.462	<1
NCCC=CC(=O)CCN	NCC=CCC(O)=CCN	0.443	0.455	<1
NCCC=CC(=O)CCN	NCC=C(O)C=CCCN	0.229	0.254	<1
NCCC=CC(=O)CCN	NCC=CC=C(O)CCN	0.223	0.242	<1
NCCC=CC(=O)CCN	NCC=CCC(=O)CCN	0.094	0.074	5
NCCC=CC(=O)CCc1ccccc1	NCC=CC=C(O)CCc1ccccc1	0.390	0.369	<1
NCCC=CC(=O)CCc1ccccc1	NCCC=CC(O)=CCc1ccccc1	0.403	0.397	<1
NCCC=CC(=O)CCc1ccccc1	NCC=CCC(O)=CCc1ccccc1	0.590	0.575	<1
NCCC=CC(=O)CCc1ccccc1	NCC=CCC(=O)CCc1ccccc1	0.110	0.093	3